Isomers, computed (isolated molecules, 298.15 K, from a machine-learned potential, ±1.2 kJ/mol)

**C12H20FNO2S3**

{"isomer": "CS(=O)(=O)[C@@H](N[C@H]1CCSCS1)[C@@H]1[C@@H](F)[C@H]2CC[C@H]21", "enthalpy_above_the_lowest_of_these_kj_per_mol": 0}
{"isomer": "CS(=O)(=O)[C@@H](N[C@@H]1CCSCS1)[C@H]1[C@H](F)[C@H]2CC[C@H]21", "enthalpy_above_the_lowest_of_these_kj_per_mol": 18}

**C14H13NO3**

{"isomer": "Nc1ccc([C@@H]2COC(=O)[C@@H]2c2ccco2)cc1", "enthalpy_above_the_lowest_of_these_kj_per_mol": 0}
{"isomer": "Nc1ccc([C@@H]2COC(=O)[C@H]2c2ccco2)cc1", "enthalpy_above_the_lowest_of_these_kj_per_mol": 0}

**C12H13NO4**

{"isomer": "C=C[C@@H](OC)O/C=C\\c1ccc([N+](=O)[O-])cc1", "enthalpy_above_the_lowest_of_these_kj_per_mol": 0}
{"isomer": "C=C[C@@H](OC)O/C=C/c1ccc([N+](=O)[O-])cc1", "enthalpy_above_the_lowest_of_these_kj_per_mol": 4}